Computed conformers (isolated molecules, atoms numbered as in the SMILES, hydrogens last, from a machine-learned potential, ±0.4 kJ/mol):

CC(=O)Nc1cccc(C(=O)NCCl)c1

| conformer | shape | energy above the lowest (kJ/mol) |
| --- | --- | --- |
| 1 | C1-C2-N4-C5 179°; C2-N4-C5-C6 171°; C8-C9-C10-O11 17°; C9-C10-N12-C13 -172°; C10-N12-C13-Cl14 89° | 0.0 |
| 2 | C1-C2-N4-C5 179°; C2-N4-C5-C6 -1°; C8-C9-C10-O11 -159°; C9-C10-N12-C13 -171°; C10-N12-C13-Cl14 93° | 1.2 |
| 3 | C1-C2-N4-C5 -178°; C2-N4-C5-C6 -2°; C8-C9-C10-O11 -158°; C9-C10-N12-C13 -171°; C10-N12-C13-Cl14 92° | 1.2 |
| 4 | C1-C2-N4-C5 178°; C2-N4-C5-C6 7°; C8-C9-C10-O11 30°; C9-C10-N12-C13 -170°; C10-N12-C13-Cl14 96° | 6.5 |
| 5 | C1-C2-N4-C5 -176°; C2-N4-C5-C6 168°; C8-C9-C10-O11 147°; C9-C10-N12-C13 170°; C10-N12-C13-Cl14 -93° | 8.2 |

CN(C)[C@@H]1CC[C@@H](Oc2ccccc2)CC1

| conformer | shape | energy above the lowest (kJ/mol) |
| --- | --- | --- |
| 1 | C1-N2-C4-C5 -57°; C6-C7-O8-C9 -161°; C7-O8-C9-C10 1°; N2 on C4 equatorial; O8 on C7 equatorial | 0.0 |
| 2 | C1-N2-C4-C5 71°; C6-C7-O8-C9 -78°; C7-O8-C9-C10 -4°; N2 on C4 equatorial; O8 on C7 equatorial | 0.4 |
| 3 | C1-N2-C4-C5 54°; C6-C7-O8-C9 -78°; C7-O8-C9-C10 -2°; N2 on C4 equatorial; O8 on C7 equatorial | 0.4 |
| 4 | C1-N2-C4-C5 -57°; C6-C7-O8-C9 62°; C7-O8-C9-C10 91°; N2 on C4 equatorial; O8 on C7 equatorial | 14.9 |
| 5 | C1-N2-C4-C5 -69°; C6-C7-O8-C9 -75°; C7-O8-C9-C10 177° | 18.5 |

CC[C@H]1C=N1

| conformer | shape | energy above the lowest (kJ/mol) |
| --- | --- | --- |
| 1 | C1-C2-C3-C4 -139° | 0.0 |
| 2 | C1-C2-C3-C4 -17° | 0.4 |
| 3 | C1-C2-C3-C4 98° | 1.5 |

FC(F)(F)c1ccc(/C=N/C2CC2)c(CC2CCCC2)c1

| conformer | shape | energy above the lowest (kJ/mol) |
| --- | --- | --- |
| 1 | F1-C2-C5-C6 -82°; C7-C8-C9-N10 -6°; C9-N10-C11-C12 146°; C8-C14-C15-C16 -76°; C14-C15-C16-C17 -65° | 0.0 |
| 2 | F1-C2-C5-C6 -2°; C7-C8-C9-N10 -10°; C9-N10-C11-C12 -149°; C8-C14-C15-C16 -75°; C14-C15-C16-C17 179° | 0.2 |
| 3 | F1-C2-C5-C6 -87°; C7-C8-C9-N10 -4°; C9-N10-C11-C12 -147°; C8-C14-C15-C16 -90°; C14-C15-C16-C17 -61° | 4.2 |
| 4 | F1-C2-C5-C6 -130°; C7-C8-C9-N10 -5°; C9-N10-C11-C12 144°; C8-C14-C15-C16 173°; C14-C15-C16-C17 174° | 8.3 |
| 5 | F1-C2-C5-C6 -91°; C7-C8-C9-N10 -7°; C9-N10-C11-C12 97°; C8-C14-C15-C16 -75°; C14-C15-C16-C17 178° | 13.0 |

FC(F)(F)c1ccc(/C=N\C2CC2)c(CC2CCCC2)c1

| conformer | shape | energy above the lowest (kJ/mol) |
| --- | --- | --- |
| 1 | F1-C2-C5-C6 -96°; C7-C8-C9-N10 -74°; C9-N10-C11-C12 -145°; C8-C14-C15-C16 -77°; C14-C15-C16-C17 179° | 0.0 |
| 2 | F1-C2-C5-C6 -140°; C7-C8-C9-N10 -73°; C9-N10-C11-C12 -144°; C8-C14-C15-C16 -77°; C14-C15-C16-C17 178° | 0.0 |
| 3 | F1-C2-C5-C6 -103°; C7-C8-C9-N10 58°; C9-N10-C11-C12 149°; C8-C14-C15-C16 92°; C14-C15-C16-C17 62° | 3.6 |
| 4 | F1-C2-C5-C6 142°; C7-C8-C9-N10 -54°; C9-N10-C11-C12 -154°; C8-C14-C15-C16 87°; C14-C15-C16-C17 65° | 3.8 |

CC(=O)Nc1cc2cc(N)c(CN)cc2cn1

| conformer | shape | energy above the lowest (kJ/mol) |
| --- | --- | --- |
| 1 | C1-C2-N4-C5 179°; C2-N4-C5-C6 1°; C8-C9-N10-H24 -15°; C9-C11-C12-N13 -60°; C11-C12-N13-H28 -63°; hydrogen bond N10-H···N13 2.13 Å | 0.0 |
| 2 | C1-C2-N4-C5 -178°; C2-N4-C5-C6 -2°; C8-C9-N10-H24 17°; C9-C11-C12-N13 -69°; C11-C12-N13-H28 54° | 13.2 |
| 3 | C1-C2-N4-C5 1°; C2-N4-C5-C6 179°; C8-C9-N10-H24 148°; C9-C11-C12-N13 60°; C11-C12-N13-H28 63°; hydrogen bond N10-H···N13 2.12 Å | 18.0 |
| 4 | C1-C2-N4-C5 0°; C2-N4-C5-C6 -3°; C8-C9-N10-H24 -15°; C9-C11-C12-N13 -60°; C11-C12-N13-H28 179°; hydrogen bond N10-H···N13 2.12 Å | 19.0 |